Proton affinities (calculated, isolated molecules, 298.15 K, from a machine-learned potential, ±3 kJ/mol)

COC(=O)C(CC=O)c1ccc(C=O)nc1C#N:

ion formed,atom,proton affinity (kJ/mol)
COC(=O)C(CC=O)c1ccc(C=O)[nH+]c1C#N,N,887
COC(=[OH+])C(CC=O)c1ccc(C=O)nc1C#N,O,853
COC(=O)C(CC=O)c1ccc(C=[OH+])nc1C#N,O,827
COC(=O)C(CC=O)c1ccc(C=O)nc1C#[NH+],N,811

COC(=O)C(Cc1ncc([Si](C)(C)C)[nH]1)P(C)c1ccns1:

ion formed,atom,proton affinity (kJ/mol)
COC(=O)C(Cc1[nH]c([Si](C)(C)C)c[nH+]1)P(C)c1ccns1,N,1020
COC(=O)C(Cc1ncc([Si](C)(C)C)[nH]1)[PH+](C)c1ccns1,P,964
COC(=O)C(Cc1ncc([Si](C)(C)C)[nH]1)P(C)c1cc[nH+]s1,N,956

COC(=O)C(Cl)(NO)[Si](C)(CC(C)=O)c1ccc(F)[nH]1:

ion formed,atom,proton affinity (kJ/mol)
COC(=O)C(Cl)([NH2+]O)[Si](C)(CC(C)=O)c1ccc(F)[nH]1,N,918
COC(=O)C(Cl)(NO)[Si](C)(CC(C)=[OH+])c1ccc(F)[nH]1,O,896

COC(=O)C(Cl)c1cc(NN)[nH]n1:

ion formed,atom,proton affinity (kJ/mol)
COC(=O)C(Cl)c1cc(NN)[nH][nH+]1,N,966
COC(=O)C(Cl)c1cc(N[NH3+])[nH]n1,N,853
COC(=O)C(Cl)c1cc([NH2+]N)[nH]n1,N,840

COC(=O)C(F)(F)C#Cc1cnc(N)nn1:

ion formed,atom,proton affinity (kJ/mol)
COC(=O)C(F)(F)C#Cc1cnc(N)n[nH+]1,N,899
COC(=O)C(F)(F)C#Cc1cnc(N)[nH+]n1,N,898
COC(=O)C(F)(F)C#Cc1c[nH+]c(N)nn1,N,846
COC(=O)C(F)(F)C#Cc1cnc([NH3+])nn1,N,808
COC(=[OH+])C(F)(F)C#Cc1cnc(N)nn1,O,803

COC(=O)C(F)(F)C(F)(F)C1CCN1:

ion formed,atom,proton affinity (kJ/mol)
COC(=O)C(F)(F)C(F)(F)C1CC[NH2+]1,N,940

COC(=O)C(N)c1nnc(OC)c(CC(=O)O)c1S:

ion formed,atom,proton affinity (kJ/mol)
COC(=O)C(N)c1[nH+]nc(OC)c(CC(=O)O)c1S,N,973
COC(=O)C([NH3+])c1nnc(OC)c(CC(=O)O)c1S,N,964
COC(=O)C(N)c1n[nH+]c(OC)c(CC(=O)O)c1S,N,956
COC(=[OH+])C(N)c1nnc(OC)c(CC(=O)O)c1S,O,902
COC(=O)C(N)c1nnc(OC)c(CC(O)=[OH+])c1S,O,856

COC(=O)C(O)Cc1ccc(N(C)C)cc1:

ion formed,atom,proton affinity (kJ/mol)
COC(=O)C(O)Cc1ccc([NH+](C)C)cc1,N,956
COC(=[OH+])C(O)Cc1ccc(N(C)C)cc1,O,882
COC(=O)C([OH2+])Cc1ccc(N(C)C)cc1,O,867
C[OH+]C(=O)C(O)Cc1ccc(N(C)C)cc1,O,807